Electron affinities of radicals (computed, gas phase, 298.15 K, machine-learned potential, ±0.5 kcal/mol):

| radical | anion | electron affinity (kcal/mol) |
| --- | --- | --- |
| [N-]=[N+]=N[CH]C(=O)OCO | [N-]=[N+]=N[CH-]C(=O)OCO | 47.1 |